Reaction energies (calculated, gas phase, 298.15 K, from a machine-learned potential, ±0.03 eV)

| reaction | type | reaction enthalpy (eV) |
| --- | --- | --- |
| C1CC2SCOCC2S1 + chlorine, ClCl -> ClC1OCSC2CCSC12 + hydrogen chloride, Cl | chlorination of a saturated carbon | -1.346 |